Bond strengths (computed, isolated molecules, 298.15 K, machine-learned potential, ±0.03 eV)

COCC1CC1C=CP(C)C

bond: radicals formed | bond dissociation enthalpy (eV)
C-O: methyl radical, [CH3] + CP(C)C=CC1CC1C[O] | 3.668
C-O: methoxy radical, C[O] + [CH2]C1CC1C=CP(C)C | 3.660
C-C: [CH2]OC + CP(C)C=CC1[CH]C1 | 4.199
C-C: COCC1[CH]C1 + [CH]=CP(C)C | 4.795
C-P: [CH]=CC1CC1COC + C[P]C | 3.773
C-P: COCC1CC1C=C[P]C + methyl radical, [CH3] | 3.097
C-H: [CH2]OCC1CC1C=CP(C)C + hydrogen atom, [H] | 4.280
C-H: CO[CH]C1CC1C=CP(C)C + hydrogen atom, [H] | 4.053
C-H: COC[C]1CC1C=CP(C)C + hydrogen atom, [H] | 4.657
C-H: COCC1[CH]C1C=CP(C)C + hydrogen atom, [H] | 4.755
C-H: COCC1C[C]1C=CP(C)C + hydrogen atom, [H] | 4.114
C-H: COCC1CC1[C]=CP(C)C + hydrogen atom, [H] | 4.648
C-H: COCC1CC1C=[C]P(C)C + hydrogen atom, [H] | 4.506
C-H: [CH2]P(C)C=CC1CC1COC + hydrogen atom, [H] | 4.291

COCC1CC1C=Cc1ccncc1

C-O: methyl radical, [CH3] + [O]CC1CC1C=Cc1ccncc1 | 3.626
C-O: methoxy radical, C[O] + [CH2]C1CC1C=Cc1ccncc1 | 3.597
C-C: [CH2]OC + [CH]1CC1C=Cc1ccncc1 | 4.190
C-C: COCC1[CH]C1 + [CH]=Cc1ccncc1 | 4.847
C-C: [CH]=CC1CC1COC + [c]1ccncc1 | 5.123
C-H: [CH2]OCC1CC1C=Cc1ccncc1 + hydrogen atom, [H] | 4.197
C-H: CO[CH]C1CC1C=Cc1ccncc1 + hydrogen atom, [H] | 4.016
C-H: COC[C]1CC1C=Cc1ccncc1 + hydrogen atom, [H] | 4.616
C-H: COCC1[CH]C1C=Cc1ccncc1 + hydrogen atom, [H] | 4.737
C-H: COCC1C[C]1C=Cc1ccncc1 + hydrogen atom, [H] | 3.928
C-H: COCC1CC1[C]=Cc1ccncc1 + hydrogen atom, [H] | 4.644
C-H: COCC1CC1C=[C]c1ccncc1 + hydrogen atom, [H] | 4.553
C-H: COCC1CC1C=Cc1[c]cncc1 + hydrogen atom, [H] | 4.908
C-H: COCC1CC1C=Cc1c[c]ncc1 + hydrogen atom, [H] | 4.672

COc1ccc(C2CC2C=CC(F)(F)F)cc1

C-O: methyl radical, [CH3] + [O]c1ccc(C2CC2C=CC(F)(F)F)cc1 | 2.799
C-O: methoxy radical, C[O] + FC(F)(F)C=CC1CC1c1cc[c]cc1 | 4.424
C-C: COc1cc[c]cc1 + FC(F)(F)C=CC1[CH]C1 | 4.925
C-C: COc1ccc(C2[CH]C2)cc1 + [CH]=CC(F)(F)F | 4.907
C-C: [CH]=CC1CC1c1ccc(OC)cc1 + F[C](F)F | 4.818
C-F: COc1ccc(C2CC2C=C[C](F)F)cc1 + fluorine atom, [F] | 5.053
C-H: [CH2]Oc1ccc(C2CC2C=CC(F)(F)F)cc1 + hydrogen atom, [H] | 4.236
C-H: COc1[c]cc(C2CC2C=CC(F)(F)F)cc1 + hydrogen atom, [H] | 4.972
C-H: COc1c[c]c(C2CC2C=CC(F)(F)F)cc1 + hydrogen atom, [H] | 4.868
C-H: COc1ccc([C]2CC2C=CC(F)(F)F)cc1 + hydrogen atom, [H] | 4.182
C-H: COc1ccc(C2[CH]C2C=CC(F)(F)F)cc1 + hydrogen atom, [H] | 4.698
C-H: COc1ccc(C2C[C]2C=CC(F)(F)F)cc1 + hydrogen atom, [H] | 4.162
C-H: COc1ccc(C2CC2[C]=CC(F)(F)F)cc1 + hydrogen atom, [H] | 4.755
C-H: COc1ccc(C2CC2C=[C]C(F)(F)F)cc1 + hydrogen atom, [H] | 4.944